# Enthalpies of isomers (calculated, gas phase, 298.15 K)

## C14H18F3N3O2 (±4 kJ/mol)

isomer: enthalpy above the lowest of these (kJ/mol)
- NCc1c(OC(F)(F)F)cccc1C(=O)N[C@@H]1CCCNC1: 0.0
- O=C(N[C@@H]1CCCC[C@@H](O)C[C@@H]1C(F)(F)F)c1cccnn1: 75.2
- C=C[C@@H](O)[C@H]1CNC[C@@H]1[C@@H](C)c1ccnnc1OC(F)(F)F: 211.6

## C6H12F2NOP (±2 kJ/mol)

- CP(C)CNC(=O)CC(F)F: 0.0
- CP(C)CN(C=O)CC(F)F: 42.0
- C[P@@](CF)N1COC[C@H](F)C1: 121.6

## C9H16O2 (±0.9 kJ/mol)

- CC[C@@H]1C[C@@H](OC)CCC1=O: 0.0
- CC[C@@H]1C[C@H](OC)CCC1=O: 3.8

## C6H10OS (±0.8 kJ/mol)

- C=CCOC/C=C\S: 0.0
- C=CCOC/C=C/S: 1.8

## C10H10N2O (±1 kJ/mol)

- CCc1cc(/C=N/O)ccc1C#N: 0.0
- CCc1cc(/C=N\O)ccc1C#N: 10.0

## C5H8BrNO3 (±1.9 kJ/mol)

- NC(=O)CC[C@@H](Br)C(=O)O: 0.0
- CC(=O)NCC(=O)OCBr: 62.1
- CC(=O)COC(=O)NCBr: 75.6
- N=C(CBr)OCCC(=O)O: 89.8
- O=[N+]([O-])[C@@H]1CCC[C@@H](Br)O1: 380.9